# Conformers, computed (gas phase, atoms numbered as in the SMILES, hydrogens last, ±0.1 kcal/mol)

## CC(C)(CCO)[C@@H]1OCC[C@H]1[C@H](O)c1cnncc1S(N)(=O)=O

conformer: shape | energy above the lowest (kcal/mol)
1: C1-C2-C4-C5 175°; C2-C4-C5-O6 71°; C4-C5-O6-H34 -67°; C1-C2-C7-O8 -164°; C10-C11-C12-O13 67°; hydrogen bond O6-H···O8 1.85 Å; hydrogen bond N21-H···O6 1.93 Å | 0.00
2: C1-C2-C4-C5 -80°; C2-C4-C5-O6 66°; C4-C5-O6-H34 -167°; C1-C2-C7-O8 173°; C10-C11-C12-O13 68°; hydrogen bond O6-H···O22 2.12 Å; hydrogen bond N21-H···O6 1.93 Å | 5.94
3: C1-C2-C4-C5 -57°; C2-C4-C5-O6 -175°; C4-C5-O6-H34 -59°; C1-C2-C7-O8 -166°; C10-C11-C12-O13 65°; hydrogen bond O13-H···O8 1.89 Å; hydrogen bond N21-H···O13 1.95 Å | 6.82
4: C1-C2-C4-C5 -168°; C2-C4-C5-O6 -57°; C4-C5-O6-H34 -65°; C1-C2-C7-O8 -47°; C10-C11-C12-O13 62°; hydrogen bond O13-H···O22 1.92 Å; hydrogen bond N21-H···O13 2.15 Å | 7.63
5: C1-C2-C4-C5 -59°; C2-C4-C5-O6 167°; C4-C5-O6-H34 174°; C1-C2-C7-O8 61°; C10-C11-C12-O13 -64° | 8.20

## N#CCC[P@@H]Cc1ccccc1

1: C2-C3-C4-P5 -65°; C3-C4-P5-C6 93°; C4-P5-C6-C7 47°; P5-C6-C7-C8 76° | 0.00
2: C2-C3-C4-P5 -180°; C3-C4-P5-C6 95°; C4-P5-C6-C7 -63°; P5-C6-C7-C8 107° | 0.80
3: C2-C3-C4-P5 -179°; C3-C4-P5-C6 78°; C4-P5-C6-C7 45°; P5-C6-C7-C8 76° | 1.00
4: C2-C3-C4-P5 -56°; C3-C4-P5-C6 -45°; C4-P5-C6-C7 -64°; P5-C6-C7-C8 122° | 1.12
5: C2-C3-C4-P5 179°; C3-C4-P5-C6 -59°; C4-P5-C6-C7 -66°; P5-C6-C7-C8 107° | 1.44